Calculated geometry and vibrations (isolated molecules, Å, at the energy minimum):

**O=[N+]([O-])Cc1cccc(F)c1, C7H6FNO2**

Vibrational wavenumbers, cm⁻¹: 20, 34, 93, 238, 246, 259, 435, 454, 478, 506, 527, 574, 655, 693, 738, 790, 832, 891, 914, 941, 952, 994, 1007, 1021, 1103, 1171, 1180, 1206, 1295, 1314, 1341, 1350, 1404, 1486, 1490, 1530, 1616, 1646, 1662, 3112, 3186, 3193, 3207, 3208, 3222
Zero-point energy: 77.5 kcal/mol
Entropy at 298.15 K (vibrations below 60 cm^-1 counted as 60): 400.3 J/(mol K)
Rotational constants (GHz): 2.189, 0.689, 0.572

17
O=[N+]([O-])Cc1cccc(F)c1 C7H6FNO2
C 1.053 0.562 0.462
O -1.817 1.405 2.250
C -0.038 -0.298 0.355
F 2.835 1.671 -0.576
C 0.369 -0.532 -2.008
O -3.039 0.053 1.067
C -0.864 -0.607 1.568
H -1.313 -1.592 1.512
H 0.102 -0.954 -2.966
C -0.381 -0.842 -0.880
N -2.010 0.363 1.645
C 1.465 0.319 -1.915
H -1.236 -1.499 -0.957
C 1.781 0.849 -0.677
H -0.304 -0.478 2.488
H 1.331 1.007 1.407
H 2.065 0.573 -2.775

**O=[N+]([O-])Cc1cccc(OC(F)(F)F)c1, C8H6F3NO3**

Vibrational wavenumbers, cm⁻¹: 13, 21, 28, 63, 88, 98, 229, 255, 262, 346, 368, 453, 473, 491, 506, 519, 571, 631, 643, 657, 687, 716, 749, 815, 833, 886, 912, 932, 946, 970, 999, 1013, 1021, 1110, 1179, 1183, 1206, 1211, 1259, 1282, 1311, 1317, 1341, 1350, 1405, 1484, 1486, 1528, 1618, 1643, 1659, 3113, 3186, 3192, 3207, 3208, 3222
Zero-point energy: 88.5 kcal/mol
Entropy at 298.15 K (vibrations below 60 cm^-1 counted as 60): 479.7 J/(mol K)
Rotational constants (GHz): 1.271, 0.303, 0.267

21
O=[N+]([O-])Cc1cccc(OC(F)(F)F)c1 C8H6F3NO3
H -2.077 -0.968 -1.723
C -0.113 3.096 1.334
C 1.336 0.262 1.440
F 0.168 4.378 1.211
H -1.572 -2.580 -1.123
O 0.173 -2.865 -2.789
H 0.307 -2.803 0.419
N -0.452 -1.821 -2.703
C -0.249 0.441 -0.383
C 0.593 1.020 0.551
C -0.357 -0.946 -0.421
F -0.009 2.759 2.620
O 0.746 2.410 0.552
H -0.800 1.066 -1.071
F -1.385 2.903 0.982
H 1.984 0.754 2.150
C -1.240 -1.599 -1.443
C 1.227 -1.123 1.390
H 1.800 -1.731 2.074
O -0.465 -0.926 -3.532
C 0.384 -1.726 0.464

**O=[N+]([O-])Cc1cccc([N+](=O)[O-])c1, C7H6N2O4**

Vibrational wavenumbers, cm⁻¹: 16, 28, 43, 94, 171, 189, 251, 330, 399, 432, 475, 487, 524, 544, 654, 683, 687, 738, 788, 823, 850, 912, 933, 948, 959, 1001, 1010, 1019, 1111, 1121, 1184, 1205, 1243, 1324, 1344, 1350, 1386, 1404, 1480, 1486, 1522, 1598, 1618, 1638, 1670, 3113, 3187, 3192, 3212, 3225, 3238
Zero-point energy: 84.1 kcal/mol
Entropy at 298.15 K (vibrations below 60 cm^-1 counted as 60): 439.0 J/(mol K)
Rotational constants (GHz): 1.600, 0.468, 0.389

19
O=[N+]([O-])Cc1cccc([N+](=O)[O-])c1 C7H6N2O4
O -1.790 -1.612 -2.564
O 0.060 -2.682 -2.919
C 1.417 -1.201 -1.108
O -0.483 1.173 3.359
H -1.756 1.984 0.620
O -2.301 0.442 2.419
C 0.063 -1.011 -1.333
H 3.095 -0.547 0.049
N -0.608 -1.832 -2.351
C -0.048 0.705 0.321
H -1.740 0.028 -0.843
H 1.952 -1.943 -1.678
C 1.314 0.530 0.564
C 2.041 -0.417 -0.146
H 1.800 1.134 1.319
C -0.837 1.699 1.120
N -1.250 1.060 2.416
C -0.686 -0.076 -0.637
H -0.245 2.567 1.392

**O=[N+]([O-])Nc1cccc(CF)c1, C7H7FN2O2**

Vibrational wavenumbers, cm⁻¹: 14, 37, 73, 120, 176, 202, 275, 368, 400, 425, 445, 542, 594, 601, 652, 698, 753, 782, 797, 857, 892, 921, 965, 997, 1016, 1035, 1049, 1074, 1120, 1188, 1197, 1266, 1278, 1316, 1349, 1362, 1391, 1427, 1501, 1512, 1536, 1647, 1660, 1675, 3056, 3105, 3177, 3199, 3204, 3233, 3591
Zero-point energy: 88.3 kcal/mol
Entropy at 298.15 K (vibrations below 60 cm^-1 counted as 60): 428.5 J/(mol K)
Rotational constants (GHz): 1.724, 0.537, 0.427

19
O=[N+]([O-])Nc1cccc(CF)c1 C7H7FN2O2
O 3.038 1.462 -2.640
H 1.005 0.541 -2.536
F -3.145 1.128 -0.489
C -2.740 0.530 0.690
H -2.799 1.284 1.476
H 2.271 -1.380 0.306
H -3.441 -0.272 0.915
N 1.512 0.133 -1.765
H -1.446 -1.084 2.422
C 0.471 -1.303 1.485
O 3.328 0.741 -0.608
C -1.342 -0.005 0.568
C -0.829 -0.820 1.573
H -0.933 0.974 -1.292
C 0.756 -0.166 -0.600
N 2.708 0.842 -1.644
C 1.269 -0.993 0.391
C -0.542 0.331 -0.516
H 0.860 -1.942 2.263

**O=[N+]([O-])Oc1cccc(CS)c1, C7H7NO3S**

Vibrational wavenumbers, cm⁻¹: 24, 33, 66, 96, 121, 213, 268, 278, 297, 396, 443, 453, 511, 576, 626, 688, 712, 719, 753, 790, 808, 824, 832, 904, 930, 962, 997, 1016, 1021, 1102, 1159, 1181, 1188, 1249, 1287, 1316, 1337, 1342, 1474, 1488, 1524, 1636, 1658, 1732, 2702, 3071, 3127, 3184, 3189, 3202, 3216
Zero-point energy: 83.9 kcal/mol
Entropy at 298.15 K (vibrations below 60 cm^-1 counted as 60): 446.0 J/(mol K)
Rotational constants (GHz): 1.492, 0.441, 0.379

19
O=[N+]([O-])Oc1cccc(CS)c1 C7H7NO3S
C 1.287 -0.365 0.256
O 2.571 0.029 0.632
H 0.835 1.545 -0.592
N 2.607 0.663 1.934
O 1.566 0.778 2.515
H -2.170 -1.494 -0.947
C 0.890 -1.667 0.501
H -2.156 0.639 -2.422
C -1.675 1.106 -1.563
O 3.714 0.987 2.239
C -1.190 -1.178 -0.615
H -1.111 1.964 -1.919
H -0.695 -3.085 0.228
C 0.478 0.538 -0.416
S -3.059 1.676 -0.526
C -0.364 -2.071 0.053
C -0.777 0.134 -0.858
H -2.303 2.141 0.475
H 1.553 -2.341 1.024

**O=[N+]([O-])c1cccc(CC(F)(F)F)c1, C8H6F3NO2**

Vibrational wavenumbers, cm⁻¹: 24, 44, 57, 89, 169, 193, 237, 303, 317, 390, 404, 433, 493, 529, 537, 542, 606, 662, 686, 717, 753, 820, 837, 855, 920, 931, 954, 958, 1008, 1019, 1099, 1122, 1125, 1183, 1189, 1245, 1293, 1295, 1331, 1352, 1387, 1396, 1479, 1483, 1523, 1595, 1636, 1672, 3081, 3138, 3190, 3210, 3223, 3239
Zero-point energy: 85.7 kcal/mol
Entropy at 298.15 K (vibrations below 60 cm^-1 counted as 60): 454.4 J/(mol K)
Rotational constants (GHz): 1.436, 0.367, 0.316

20
O=[N+]([O-])c1cccc(CC(F)(F)F)c1 C8H6F3NO2
C -0.122 -2.584 1.160
F -1.370 -2.792 0.725
H 0.770 -2.578 -0.744
H -1.159 2.957 -1.209
C 0.220 1.825 -0.034
O 1.692 2.874 1.398
H 1.522 0.535 1.059
C -1.313 0.825 -1.553
H -2.105 0.909 -2.282
C 0.734 -1.910 0.115
F 0.387 -3.775 1.493
C -0.797 1.972 -0.963
C 0.210 -0.554 -0.271
F -0.206 -1.858 2.278
O 0.316 4.108 0.269
N 0.786 3.029 0.593
H -1.221 -1.312 -1.676
H 1.737 -1.836 0.530
C 0.732 0.589 0.325
C -0.812 -0.426 -1.212